Geometry, computed (gas phase, Å, at the energy minimum):

O=C(CC(F)F)/N=C/O, C4H5F2NO2

Rotational constants (GHz): 4.712, 0.672, 0.642

14
C4H5F2NO2
O 0.75 0.66 -1.24
C 0.13 -0.01 -0.44
C 0.66 -0.36 0.92
C 1.87 0.45 1.30
F 2.41 -0.05 2.44
F 1.49 1.73 1.57
N -1.12 -0.59 -0.71
C -1.85 0.04 -1.54
O -3.03 -0.42 -1.93
H -0.12 -0.23 1.67
H 0.93 -1.42 0.91
H 2.63 0.49 0.53
H -1.59 0.99 -2.00
H -3.17 -1.26 -1.49

O=C(CC(F)F)/N=C\O, C4H5F2NO2

Rotational constants (GHz): 3.943, 0.828, 0.792

14
C4H5F2NO2
O 0.55 -1.77 -0.10
C 0.36 -0.55 -0.15
C 1.04 0.37 0.82
C 0.07 1.35 1.44
F 0.73 2.15 2.31
F -0.87 0.66 2.15
N -0.45 0.10 -1.08
C -1.08 -0.64 -1.93
O -1.04 -1.95 -2.05
H 1.79 0.95 0.28
H 1.52 -0.21 1.60
H -0.45 1.97 0.72
H -1.72 -0.17 -2.66
H -0.42 -2.26 -1.34

O=C(CC(F)F)/N=C/[N+](=O)[O-], C4H4F2N2O3

Rotational constants (GHz): 2.797, 0.416, 0.412

15
C4H4F2N2O3
O -0.92 1.12 1.17
C -0.57 0.20 0.47
C 0.04 -1.08 0.98
C 0.74 -0.86 2.29
F 1.17 -2.06 2.77
F 1.83 -0.08 2.09
N -0.81 0.19 -0.93
C -0.25 1.06 -1.62
N -0.53 1.10 -3.08
O -1.29 0.28 -3.56
O 0.05 2.00 -3.67
H -0.76 -1.81 1.10
H 0.75 -1.49 0.25
H 0.12 -0.39 3.05
H 0.44 1.84 -1.33

O=C(CC(F)F)/N=C\[N+](=O)[O-], C4H4F2N2O3

Rotational constants (GHz): 1.649, 0.860, 0.682

15
C4H4F2N2O3
O 1.63 1.53 -0.71
C 1.10 0.71 -0.02
C 0.25 1.04 1.19
C -1.19 0.59 1.10
F -1.82 0.98 2.24
F -1.26 -0.77 1.05
N 1.42 -0.67 -0.15
C 0.90 -1.48 -0.94
N -0.21 -1.12 -1.88
O -0.49 -1.98 -2.70
O -0.74 -0.03 -1.75
H 0.69 0.58 2.07
H 0.27 2.12 1.30
H -1.73 0.99 0.25
H 1.19 -2.51 -1.06